Computed bond dissociation enthalpies (gas phase, 298.15 K, some bonds left out, from a machine-learned potential, ±0.02 eV)

COC(=O)C1CCCN1

bond	radicals formed	bond dissociation enthalpy (eV)
C-O	C[O] + O=[C]C1CCCN1	4.320
C-C	CO[C]=O + [CH]1CCCN1	3.721
C-H	[CH2]OC(=O)C1CCCN1 + [H]	4.315
C-H	COC(=O)[C]1CCCN1 + [H]	3.373
C-H	COC(=O)C1[CH]CCN1 + [H]	4.228
C-H	COC(=O)C1C[CH]CN1 + [H]	4.259
C-H	COC(=O)C1CC[CH]N1 + [H]	3.994
N-H	COC(=O)C1CCC[N]1 + [H]	4.112

CC(=O)Nc1ccc2cccc([N+](=O)[O-])c2c1

bond	radicals formed	bond dissociation enthalpy (eV)
C-C	[CH3] + O=[C]Nc1ccc2cccc([N+](=O)[O-])c2c1	3.839
C-N	C[C]=O + [NH]c1ccc2cccc([N+](=O)[O-])c2c1	3.597
C-N	CC([NH])=O + O=[N+]([O-])c1cccc2cc[c]cc12	4.806
C-H	[CH2]C(=O)Nc1ccc2cccc([N+](=O)[O-])c2c1 + [H]	4.249
N-H	CC(=O)[N]c1ccc2cccc([N+](=O)[O-])c2c1 + [H]	4.205
C-H	CC(=O)Nc1[c]cc2cccc([N+](=O)[O-])c2c1 + [H]	4.919
C-H	CC(=O)Nc1c[c]c2cccc([N+](=O)[O-])c2c1 + [H]	4.917
C-H	CC(=O)Nc1ccc2[c]ccc([N+](=O)[O-])c2c1 + [H]	4.924
C-H	CC(=O)Nc1ccc2c[c]cc([N+](=O)[O-])c2c1 + [H]	4.941
C-H	CC(=O)Nc1ccc2cc[c]c([N+](=O)[O-])c2c1 + [H]	4.982
C-H	CC(=O)Nc1[c]c2c([N+](=O)[O-])cccc2cc1 + [H]	4.868
C-N	CC(=O)Nc1ccc2ccc[c]c2c1 + O=[N+][O-]	3.089

N#CC1CCCC(O)C1

bond	radicals formed	bond dissociation enthalpy (eV)
C-C	[C]#N + OC1C[CH]CCC1	5.212
C-O	N#CC1C[CH]CCC1 + [OH]	4.155
C-H	N#C[C]1CCCC(O)C1 + [H]	3.929
C-H	N#CC1[CH]CCC(O)C1 + [H]	4.347
C-H	N#CC1C[CH]CC(O)C1 + [H]	4.313
C-H	N#CC1CC[CH]C(O)C1 + [H]	4.332
C-H	N#CC1CCC[C](O)C1 + [H]	4.096
O-H	N#CC1CCCC([O])C1 + [H]	4.616
C-H	N#CC1[CH]C(O)CCC1 + [H]	4.413

CC(C)(C)c1cccc(C=CCC(=O)O)c1

bond	radicals formed	bond dissociation enthalpy (eV)
C-C	[CH3] + C[C](C)c1cccc(C=CCC(=O)O)c1	3.295
C-C	C[C](C)C + O=C(O)CC=Cc1c[c]ccc1	4.268
C-C	CC(C)(C)c1c[c]ccc1 + [CH]=CCC(=O)O	5.061
C-C	[CH]=Cc1cccc(C(C)(C)C)c1 + [CH2]C(=O)O	4.243
C-C	[CH2]C=Cc1cccc(C(C)(C)C)c1 + O=[C]O	3.177
C-O	CC(C)(C)c1cccc(C=CC[C]=O)c1 + [OH]	4.729
C-H	[CH2]C(C)(C)c1cccc(C=CCC(=O)O)c1 + [H]	4.435
C-H	CC(C)(C)c1[c]ccc(C=CCC(=O)O)c1 + [H]	4.854
C-H	CC(C)(C)c1c[c]cc(C=CCC(=O)O)c1 + [H]	4.885
C-H	CC(C)(C)c1cc[c]c(C=CCC(=O)O)c1 + [H]	4.921
C-H	CC(C)(C)c1cccc([C]=CCC(=O)O)c1 + [H]	4.542
C-H	CC(C)(C)c1cccc(C=[C]CC(=O)O)c1 + [H]	4.757
C-H	CC(C)(C)c1cccc(C=C[CH]C(=O)O)c1 + [H]	3.321
O-H	CC(C)(C)c1cccc(C=CCC([O])=O)c1 + [H]	4.751
C-H	CC(C)(C)c1[c]c(C=CCC(=O)O)ccc1 + [H]	4.804